Bonds broken and formed (calculated, isolated molecules, 298.15 K, bond dissociation enthalpies in kcal/mol, ±0.6 kcal/mol)

CC(=O)N1CC(C(=O)O)CC2(N)NCOC12 + N -> CN + NC12CC(C(=O)O)CN(C=O)C1OCN2
Broken: C-C in CC(=O)N1CC(C(=O)O)CC2(N)NCOC12 86.9, N-H in N 107.2
Formed: C-N in CN 84.2, C-H in NC12CC(C(=O)O)CN(C=O)C1OCN2 90.9
ΔH = 194.1 - 175.1 = 19.0 kcal/mol